Conformers (computed, gas phase, atoms numbered as in the SMILES, hydrogens last, machine-learned potential, ±0.004 eV)

CC(C)(C)[C@@H]1CCCCC1=O

conformer: shape | energy above the lowest (eV)
1: C1-C2-C5-C6 -60° | 0.000
2: C1-C2-C5-C6 -166° | 0.119
3: C1-C2-C5-C6 -172° | 0.171

CC(C)[C@@H]1C[C@@H](C(C)(C)C)CCC1=O

1: C1-C2-C4-C5 -54°; C5-C6-C7-C8 177° | 0.000
2: C1-C2-C4-C5 -172°; C5-C6-C7-C8 -49° | 0.072
3: C1-C2-C4-C5 -71°; C5-C6-C7-C8 175° | 0.073
4: C1-C2-C4-C5 60°; C5-C6-C7-C8 -49° | 0.107
5: C1-C2-C4-C5 56°; C5-C6-C7-C8 68° | 0.124

CC(C)[C@@H]1C[C@H](C(C)(C)C)CCC1=O

1: C1-C2-C4-C5 52°; C5-C6-C7-C8 177° | 0.000
2: C1-C2-C4-C5 -45°; C5-C6-C7-C8 177° | 0.005
3: C1-C2-C4-C5 -170°; C5-C6-C7-C8 178° | 0.034
4: C1-C2-C4-C5 55°; C5-C6-C7-C8 49° | 0.103
5: C1-C2-C4-C5 70°; C5-C6-C7-C8 49° | 0.155

CC(C)[C@@H]1C[C@H](C(F)(F)F)CCC1=O

1: C1-C2-C4-C5 53°; C5-C6-C7-F8 178° | 0.000
2: C1-C2-C4-C5 -168°; C5-C6-C7-F8 -62° | 0.006
3: C1-C2-C4-C5 55°; C5-C6-C7-F8 53° | 0.103
4: C1-C2-C4-C5 -164°; C5-C6-C7-F8 53° | 0.157
5: C1-C2-C4-C5 -41°; C5-C6-C7-F8 53° | 0.173